## Conformers, computed (gas phase, atoms numbered as in the SMILES, hydrogens last, from a machine-learned potential, ±0.1 kcal/mol)

### CC(=O)NCC(=O)/C=C\CC(N)=O

conformer,shape,ΔE (kcal/mol)
1,C1-C2-N4-C5 -170°; C2-N4-C5-C6 103°; N4-C5-C6-O7 26°; C5-C6-C8-C9 61°; C8-C9-C10-C11 -118°; hydrogen bond N12-H···O3 1.97 Å,0.00
2,C1-C2-N4-C5 -179°; C2-N4-C5-C6 96°; N4-C5-C6-O7 135°; C5-C6-C8-C9 157°; C8-C9-C10-C11 100°; hydrogen bond N12-H···O7 2.04 Å,0.78
3,C1-C2-N4-C5 -177°; C2-N4-C5-C6 -98°; N4-C5-C6-O7 -135°; C5-C6-C8-C9 -155°; C8-C9-C10-C11 -101°; hydrogen bond N12-H···O7 2.03 Å,0.79
4,C1-C2-N4-C5 -170°; C2-N4-C5-C6 68°; N4-C5-C6-O7 29°; C5-C6-C8-C9 54°; C8-C9-C10-C11 111°; hydrogen bond N12-H···O3 2.02 Å,0.87
5,C1-C2-N4-C5 -179°; C2-N4-C5-C6 -180°; N4-C5-C6-O7 0°; C5-C6-C8-C9 177°; C8-C9-C10-C11 -173°,0.92

### CC(=O)NCC(=O)/C=C/CCN

conformer,shape,ΔE (kcal/mol)
1,C1-C2-N4-C5 -179°; C2-N4-C5-C6 -179°; N4-C5-C6-O7 0°; C5-C6-C8-C9 1°; C8-C9-C10-C11 -125°,0.00
2,C1-C2-N4-C5 179°; C2-N4-C5-C6 -178°; N4-C5-C6-O7 0°; C5-C6-C8-C9 -1°; C8-C9-C10-C11 117°,0.50
3,C1-C2-N4-C5 176°; C2-N4-C5-C6 -173°; N4-C5-C6-O7 -1°; C5-C6-C8-C9 0°; C8-C9-C10-C11 115°,0.59
4,C1-C2-N4-C5 -180°; C2-N4-C5-C6 -180°; N4-C5-C6-O7 -1°; C5-C6-C8-C9 -180°; C8-C9-C10-C11 119°,0.68
5,C1-C2-N4-C5 179°; C2-N4-C5-C6 -179°; N4-C5-C6-O7 0°; C5-C6-C8-C9 0°; C8-C9-C10-C11 2°,0.76

### CC(=O)NCC(=O)/C=C\CCN

conformer,shape,ΔE (kcal/mol)
1,C1-C2-N4-C5 -180°; C2-N4-C5-C6 178°; N4-C5-C6-O7 0°; C5-C6-C8-C9 -166°; C8-C9-C10-C11 -100°,0.00
2,C1-C2-N4-C5 -176°; C2-N4-C5-C6 171°; N4-C5-C6-O7 0°; C5-C6-C8-C9 162°; C8-C9-C10-C11 101°,0.07
3,C1-C2-N4-C5 178°; C2-N4-C5-C6 -174°; N4-C5-C6-O7 0°; C5-C6-C8-C9 -168°; C8-C9-C10-C11 -87°,0.39
4,C1-C2-N4-C5 -180°; C2-N4-C5-C6 -178°; N4-C5-C6-O7 0°; C5-C6-C8-C9 -168°; C8-C9-C10-C11 -87°,0.39
5,C1-C2-N4-C5 -179°; C2-N4-C5-C6 180°; N4-C5-C6-O7 -1°; C5-C6-C8-C9 -161°; C8-C9-C10-C11 129°,1.20

### CC(=O)NCC(=O)/C=C/CN

conformer,shape,ΔE (kcal/mol)
1,C1-C2-N4-C5 -178°; C2-N4-C5-C6 177°; N4-C5-C6-O7 1°; C5-C6-C8-C9 -179°; C8-C9-C10-N11 5°,0.00
2,C1-C2-N4-C5 -180°; C2-N4-C5-C6 180°; N4-C5-C6-O7 0°; C5-C6-C8-C9 0°; C8-C9-C10-N11 0°,0.05

### CC(=O)NCC(=O)/C=C/CO

conformer,shape,ΔE (kcal/mol)
1,C1-C2-N4-C5 -179°; C2-N4-C5-C6 177°; N4-C5-C6-O7 1°; C5-C6-C8-C9 180°; C8-C9-C10-O11 0°,0.00
2,C1-C2-N4-C5 179°; C2-N4-C5-C6 179°; N4-C5-C6-O7 0°; C5-C6-C8-C9 -177°; C8-C9-C10-O11 4°,0.12
3,C1-C2-N4-C5 180°; C2-N4-C5-C6 180°; N4-C5-C6-O7 0°; C5-C6-C8-C9 -1°; C8-C9-C10-O11 -3°,0.29
4,C1-C2-N4-C5 179°; C2-N4-C5-C6 -176°; N4-C5-C6-O7 -1°; C5-C6-C8-C9 0°; C8-C9-C10-O11 3°,0.57
5,C1-C2-N4-C5 179°; C2-N4-C5-C6 -177°; N4-C5-C6-O7 0°; C5-C6-C8-C9 1°; C8-C9-C10-O11 126°,1.83

### CC(=O)NCC(=O)/C=C/CS

conformer,shape,ΔE (kcal/mol)
1,C1-C2-N4-C5 -179°; C2-N4-C5-C6 178°; N4-C5-C6-O7 0°; C5-C6-C8-C9 -1°; C8-C9-C10-S11 116°,0.00
2,C1-C2-N4-C5 -179°; C2-N4-C5-C6 176°; N4-C5-C6-O7 0°; C5-C6-C8-C9 177°; C8-C9-C10-S11 -2°,0.84
3,C1-C2-N4-C5 -180°; C2-N4-C5-C6 -179°; N4-C5-C6-O7 0°; C5-C6-C8-C9 178°; C8-C9-C10-S11 111°,1.10
4,C1-C2-N4-C5 178°; C2-N4-C5-C6 -177°; N4-C5-C6-O7 -1°; C5-C6-C8-C9 1°; C8-C9-C10-S11 1°,1.13
5,C1-C2-N4-C5 179°; C2-N4-C5-C6 179°; N4-C5-C6-O7 0°; C5-C6-C8-C9 2°; C8-C9-C10-S11 115°,1.49